Conformers (computed, gas phase, atoms numbered as in the SMILES, hydrogens last, ±0.4 kJ/mol)

CP(C)c1ccc(NC(=O)c2cnn[nH]2)c(Cl)c1

conformer	shape	ΔE (kJ/mol)
1	C1-P2-C4-C5 -51°; C6-C7-N8-C9 0°; C7-N8-C9-O10 0°; N8-C9-C11-C12 0°	0.0
2	C1-P2-C4-C5 -130°; C6-C7-N8-C9 -1°; C7-N8-C9-O10 0°; N8-C9-C11-C12 0°	0.0
3	C1-P2-C4-C5 -170°; C6-C7-N8-C9 2°; C7-N8-C9-O10 0°; N8-C9-C11-C12 1°	0.7
4	C1-P2-C4-C5 -50°; C6-C7-N8-C9 -3°; C7-N8-C9-O10 -3°; N8-C9-C11-C12 158°	19.5
5	C1-P2-C4-C5 176°; C6-C7-N8-C9 6°; C7-N8-C9-O10 2°; N8-C9-C11-C12 -158°	20.4

CP(C)c1ccc(NO)cc1N

conformer	shape	ΔE (kJ/mol)
1	C1-P2-C4-C5 2°; C6-C7-N8-O9 -158°; C7-N8-O9-H22 -122°; C10-C11-N12-H24 -23°	0.0
2	C1-P2-C4-C5 97°; C6-C7-N8-O9 -158°; C7-N8-O9-H22 -123°; C10-C11-N12-H24 153°	0.4
3	C1-P2-C4-C5 42°; C6-C7-N8-O9 -159°; C7-N8-O9-H22 -122°; C10-C11-N12-H24 -28°	0.8
4	C1-P2-C4-C5 -60°; C6-C7-N8-O9 28°; C7-N8-O9-H22 -122°; C10-C11-N12-H24 -30°	2.6
5	C1-P2-C4-C5 59°; C6-C7-N8-O9 27°; C7-N8-O9-H22 -122°; C10-C11-N12-H24 163°	2.9

CP(C)c1ccc(O)c(CN)c1

conformer	shape	ΔE (kJ/mol)
1	C1-P2-C4-C5 51°; C6-C7-O8-H21 -162°; C7-C9-C10-N11 -46°; C9-C10-N11-H24 174°; hydrogen bond O8-H···N11 1.85 Å	0.0
2	C1-P2-C4-C5 -127°; C6-C7-O8-H21 -161°; C7-C9-C10-N11 -47°; C9-C10-N11-H24 175°; hydrogen bond O8-H···N11 1.86 Å	1.0
3	C1-P2-C4-C5 -132°; C6-C7-O8-H21 2°; C7-C9-C10-N11 -69°; C9-C10-N11-H24 -54°	21.3
4	C1-P2-C4-C5 -51°; C6-C7-O8-H21 2°; C7-C9-C10-N11 -69°; C9-C10-N11-H24 -55°	22.1
5	C1-P2-C4-C5 126°; C6-C7-O8-H21 0°; C7-C9-C10-N11 171°; C9-C10-N11-H24 172°	24.5

CP(C)c1ccc(OC(=O)[C@H]2O[C@H]3CC[C@H]3[C@H]3CCC[C@@H]32)cn1

conformer	shape	ΔE (kJ/mol)
1	C1-P2-C4-C5 -134°; C6-C7-O8-C9 -127°; C7-O8-C9-O10 -4°; O8-C9-C11-O12 148°; C9 on C11 equatorial; C14 on C13 axial; C15 on C16 axial; C18 on C17 equatorial; C20 on C21 equatorial	0.0
2	C1-P2-C4-C5 -133°; C6-C7-O8-C9 122°; C7-O8-C9-O10 -4°; O8-C9-C11-O12 154°; C9 on C11 equatorial; C14 on C13 axial; C15 on C16 axial; C18 on C17 equatorial; C20 on C21 equatorial	0.1
3	C1-P2-C4-C5 -169°; C6-C7-O8-C9 -60°; C7-O8-C9-O10 -2°; O8-C9-C11-O12 -50°; C9 on C11 equatorial; C14 on C13 axial; C15 on C16 axial; C18 on C17 equatorial; C20 on C21 equatorial	2.1
4	C1-P2-C4-C5 -160°; C6-C7-O8-C9 -50°; C7-O8-C9-O10 -4°; O8-C9-C11-O12 159°; C9 on C11 equatorial; C14 on C13 axial; C15 on C16 axial; C18 on C17 equatorial; C20 on C21 equatorial	2.8
5	C1-P2-C4-C5 131°; C6-C7-O8-C9 -117°; C7-O8-C9-O10 0°; O8-C9-C11-O12 162°	4.3

CP(C)c1ccc(Oc2cc(Br)c(CO)cn2)nc1B(O)O

conformer	shape	ΔE (kJ/mol)
1	C1-P2-C4-C5 53°; C6-C7-O8-C9 -153°; C7-O8-C9-C10 -131°; C11-C13-C14-O15 174°; C13-C14-O15-H34 -75°; hydrogen bond O22-H···N18 2.08 Å	0.0
2	C1-P2-C4-C5 -50°; C6-C7-O8-C9 -158°; C7-O8-C9-C10 -122°; C11-C13-C14-O15 -173°; C13-C14-O15-H34 76°; hydrogen bond O21-H···N18 2.09 Å	1.5
3	C1-P2-C4-C5 -52°; C6-C7-O8-C9 165°; C7-O8-C9-C10 118°; C11-C13-C14-O15 71°; C13-C14-O15-H34 58°; hydrogen bond O21-H···N18 2.08 Å	2.1
4	C1-P2-C4-C5 107°; C6-C7-O8-C9 -64°; C7-O8-C9-C10 172°; C11-C13-C14-O15 -73°; C13-C14-O15-H34 70°; hydrogen bond O22-H···N18 2.11 Å	5.5
5	C1-P2-C4-C5 -7°; C6-C7-O8-C9 42°; C7-O8-C9-C10 42°; C11-C13-C14-O15 -174°; C13-C14-O15-H34 75°; hydrogen bond O22-H···N18 2.11 Å	19.7

CP(C)c1ccc([N+](=O)[O-])c(Nc2cc(C(C)(C)C)c(F)cn2)c1

conformer	shape	ΔE (kJ/mol)
1	C1-P2-C4-C5 -65°; C6-C7-N8-O9 0°; C7-C11-N12-C13 -180°; C11-N12-C13-C14 -179°; C14-C15-C16-C17 0°; hydrogen bond N12-H···O10 1.78 Å	0.0
2	C1-P2-C4-C5 -140°; C6-C7-N8-O9 -175°; C7-C11-N12-C13 176°; C11-N12-C13-C14 177°; C14-C15-C16-C17 -119°; hydrogen bond N12-H···O9 1.78 Å	1.6
3	C1-P2-C4-C5 -127°; C6-C7-N8-O9 2°; C7-C11-N12-C13 176°; C11-N12-C13-C14 -179°; C14-C15-C16-C17 0°; hydrogen bond N12-H···O10 1.78 Å	1.8
4	C1-P2-C4-C5 -13°; C6-C7-N8-O9 163°; C7-C11-N12-C13 -166°; C11-N12-C13-C14 32°; C14-C15-C16-C17 -120°; hydrogen bond N12-H···O9 1.91 Å	9.0